Distorted molecules, calculated forces (eV/Å, ±0.009) and positions (Å). Atoms in the order of the SMILES, hydrogens last

N#CCCSC[C@H]1CO1

Energy above the relaxed shape: 7.035 eV

atom	Fx (eV/Å)	Fy (eV/Å)	Fz (eV/Å)	x (Å)	y (Å)	z (Å)
N1	-10.951	-5.584	-2.565	3.905	0.246	0.009
C2	36.500	18.966	8.650	2.597	-0.424	-0.303
C3	-23.132	-12.155	-5.896	1.632	-0.930	-0.540
C4	-1.198	-0.498	0.695	0.857	-1.353	0.705
S5	0.058	-0.034	-0.065	0.484	-0.020	1.867
C6	-0.004	-0.057	-0.007	-0.480	1.104	0.832
C7	-0.054	0.012	-0.014	-1.708	0.481	0.244
C8	-0.001	-0.010	0.019	-2.257	0.954	-1.026
O9	0.037	-0.005	-0.001	-1.507	-0.265	-0.964
H10	-0.518	-0.593	-0.368	1.844	-1.811	-1.147
H11	-0.822	-0.106	-0.364	1.022	-0.267	-1.151
H12	0.089	0.047	-0.097	1.441	-2.061	1.293
H13	-0.044	-0.013	0.020	-0.062	-1.843	0.393
H14	0.024	0.011	-0.003	0.139	1.525	0.039
H15	0.004	0.008	0.009	-0.759	1.916	1.503
H16	0.010	0.004	-0.007	-2.378	-0.002	0.948
H17	-0.006	0.000	0.000	-3.311	0.828	-1.234
H18	0.006	0.008	-0.006	-1.761	1.766	-1.542

Bond to hydrogen, length, relaxed length, force on H away from its neighbour:
C3–H10 1.091 1.091 0.583
C3–H11 1.089 1.089 0.600
C4–H12 1.090 1.090 -0.035
C4–H13 1.087 1.087 0.037
C6–H14 1.091 1.091 0.020
C6–H15 1.090 1.090 0.010
C7–H16 1.085 1.085 -0.012
C8–H17 1.082 1.082 0.006
C8–H18 1.082 1.082 0.012

N#C[C@H]1C(=O)OC[C@H]1c1ccncc1

Energy above the relaxed shape: 0.545 eV

atom	Fx (eV/Å)	Fy (eV/Å)	Fz (eV/Å)	x (Å)	y (Å)	z (Å)
N1	-0.305	-0.215	-0.193	-1.140	-0.891	-2.713
C2	0.059	0.023	0.229	-0.277	-0.279	-2.257
C3	1.605	-0.735	-0.545	0.776	0.510	-1.640
C4	0.841	2.846	-2.846	0.745	1.909	-2.226
O5	-1.244	-1.655	3.214	1.204	2.332	-3.298
O6	0.439	-1.294	-0.765	0.095	2.752	-1.349
C7	0.665	1.757	3.210	-0.377	1.952	-0.268
C8	-2.180	0.998	-0.179	0.609	0.744	-0.149
C9	1.015	-0.472	0.781	0.087	-0.368	0.697
C10	1.357	0.389	-0.179	-1.223	-0.846	0.661
C11	-2.014	-1.675	0.800	-1.546	-1.889	1.467
N12	-0.279	-0.691	0.265	-0.710	-2.478	2.316
C13	0.078	0.973	-0.288	0.536	-2.043	2.369
C14	-1.646	-0.121	-0.744	0.990	-0.970	1.608
H15	-0.421	0.183	-0.077	1.749	0.046	-1.876
H16	0.231	-0.230	-0.163	-1.434	1.706	-0.397
H17	-0.363	-1.345	-1.824	-0.281	2.628	0.692
H18	0.478	0.101	-0.235	1.512	1.118	0.305
H19	-0.863	0.563	-0.808	-1.934	-0.474	-0.010
H20	1.474	0.742	-0.017	-2.594	-2.334	1.450
H21	0.285	-0.418	0.379	1.195	-2.502	3.070
H22	0.787	0.277	-0.016	1.985	-0.621	1.711

Bond to hydrogen, length, relaxed length, force on H away from its neighbour:
C3–H15 1.104 1.087 -0.432
C7–H16 1.093 1.090 -0.152
C7–H17 1.178 1.085 -2.288
C8–H18 1.078 1.091 0.337
C10–H19 1.046 1.081 1.305
C11–H20 1.139 1.082 -1.646
C13–H21 1.066 1.082 0.605
C14–H22 1.059 1.083 0.829

C/C(=N/O)C(F)F

Energy above the relaxed shape: 3.929 eV

atom	Fx (eV/Å)	Fy (eV/Å)	Fz (eV/Å)	x (Å)	y (Å)	z (Å)
C1	-5.009	4.094	6.796	1.357	0.496	-0.350
C2	0.270	6.235	3.689	0.093	-0.251	-0.136
N3	-2.521	-4.704	-5.200	-0.244	-0.908	-1.070
O4	-1.760	-2.146	-1.553	-1.574	-1.297	-0.908
C5	19.320	3.535	-1.181	-0.885	0.297	0.974
F6	0.644	0.544	0.824	-0.980	1.617	0.851
F7	-2.418	1.798	-1.185	-0.031	-0.203	2.116
H8	1.710	-0.364	2.679	1.859	0.298	0.520
H9	-0.323	-0.827	-1.009	1.288	1.602	-0.250
H10	4.823	-3.144	-6.916	1.923	0.102	-0.964
H11	1.181	1.789	1.630	-1.827	-1.974	-1.630
H12	-15.917	-6.810	1.425	-1.677	0.008	1.010

Bond to hydrogen, length, relaxed length, force on H away from its neighbour:
C1–H8 1.024 1.088 3.185
C1–H9 1.113 1.089 -0.893
C1–H10 0.923 1.087 8.897
O4–H11 1.022 0.959 -2.630
C5–H12 0.844 1.083 17.332

CS(=O)(=O)c1cc(CF)no1

Energy above the relaxed shape: 2.683 eV

atom	Fx (eV/Å)	Fy (eV/Å)	Fz (eV/Å)	x (Å)	y (Å)	z (Å)
C1	-0.633	5.018	0.835	2.481	-1.266	1.240
S2	-4.593	-11.854	-3.146	2.044	-0.732	-0.357
O3	2.700	5.236	-1.234	2.729	0.309	-0.890
O4	-0.376	4.849	2.992	2.104	-2.087	-1.190
C5	3.097	-0.095	0.936	0.187	-0.362	-0.318
C6	-0.846	-2.303	1.113	-0.360	0.836	-0.675
C7	-0.945	3.584	0.076	-1.743	0.469	-0.348
C8	1.739	-4.402	0.377	-2.986	1.531	-0.456
F9	-0.561	-0.894	0.075	-2.647	2.730	0.126
N10	-3.333	1.710	-0.276	-1.862	-0.716	0.194
O11	3.881	0.464	-1.264	-0.696	-1.285	0.241
H12	0.779	-2.286	-0.049	2.310	-0.208	1.753
H13	-1.012	-1.112	0.317	1.795	-1.956	1.617
H14	0.827	-0.177	-0.040	3.494	-1.578	1.240
H15	-0.696	-0.620	-0.124	0.185	1.752	-0.932
H16	0.815	2.523	-0.798	-3.790	0.817	0.031
H17	-0.842	0.361	0.210	-3.036	1.650	-1.537

Bond to hydrogen, length, relaxed length, force on H away from its neighbour:
C1–H12 1.188 1.086 -2.169
C1–H13 1.043 1.086 1.515
C1–H14 1.060 1.089 0.842
C6–H15 1.096 1.074 -0.835
C8–H16 1.180 1.087 -2.410
C8–H17 1.089 1.089 -0.130

C#C/C=C/CO

Energy above the relaxed shape: 3.591 eV

atom	Fx (eV/Å)	Fy (eV/Å)	Fz (eV/Å)	x (Å)	y (Å)	z (Å)
C1	4.406	0.560	9.165	-2.311	-0.401	-2.225
C2	-8.967	-1.182	-15.257	-1.715	-0.324	-0.948
C3	6.344	-0.643	2.576	-0.876	-0.107	-0.012
C4	-2.719	1.202	1.462	0.479	-0.333	-0.095
C5	-5.764	0.424	5.098	1.369	-0.079	0.986
O6	3.916	7.652	-2.211	2.158	0.941	1.002
H7	-0.117	-0.128	0.173	-2.942	-0.328	-3.084
H8	-0.983	0.724	3.134	-1.263	0.104	0.896
H9	1.274	-0.769	-3.927	0.978	-0.365	-0.956
H10	2.475	-4.028	0.491	1.928	-0.814	1.344
H11	-0.489	-0.893	-1.218	0.774	0.103	1.972
H12	0.625	-2.920	0.513	1.761	1.866	0.790

Bond to hydrogen, length, relaxed length, force on H away from its neighbour:
C1–H7 1.068 1.061 -0.079
C3–H8 1.009 1.084 3.348
C4–H9 0.996 1.084 4.059
C5–H10 0.990 1.089 4.564
C5–H11 1.166 1.094 -0.920
O6–H12 1.029 0.959 -2.973

CCCC[C@H](Br)CC

Energy above the relaxed shape: 1.372 eV

atom	Fx (eV/Å)	Fy (eV/Å)	Fz (eV/Å)	x (Å)	y (Å)	z (Å)
C1	-0.149	0.038	-3.535	-2.658	-1.191	-1.925
C2	-0.132	-9.289	4.414	-1.527	-0.323	-1.394
C3	1.625	0.750	-1.334	-1.601	-0.473	0.198
C4	1.062	1.219	-1.860	-0.568	0.370	0.932
C5	0.040	-0.748	-2.068	0.917	0.129	0.575
Br6	-0.004	0.295	0.060	1.342	-1.794	0.925
C7	-3.456	0.295	-0.312	1.926	1.034	1.277
C8	0.945	-2.014	-2.246	3.311	0.878	0.880
H9	0.130	0.713	0.107	-2.540	-2.269	-1.703
H10	0.073	0.185	0.368	-3.667	-0.894	-1.647
H11	0.054	-0.233	2.267	-2.677	-1.124	-3.114
H12	-0.241	7.788	-2.264	-1.461	0.573	-1.651
H13	-0.051	-0.027	0.062	-0.591	-0.791	-1.719
H14	-0.235	-0.590	-0.336	-1.455	-1.484	0.540
H15	-1.090	0.183	0.299	-2.550	-0.125	0.515
H16	-0.081	0.115	0.884	-0.698	0.298	1.987
H17	-0.028	-0.492	0.710	-0.719	1.423	0.573
H18	-0.462	-0.018	1.916	1.095	0.184	-0.573
H19	0.465	-0.069	0.921	1.695	0.910	2.316
H20	0.685	-0.200	0.080	1.490	2.030	1.034
H21	1.471	1.400	1.157	3.912	1.589	1.320
H22	-0.271	0.096	0.351	3.439	1.016	-0.211
H23	-0.352	0.605	0.359	3.724	-0.139	1.037

Bond to hydrogen, length, relaxed length, force on H away from its neighbour:
C1–H9 1.107 1.090 -0.659
C1–H10 1.088 1.091 0.077
C1–H11 1.191 1.090 -2.277
C2–H12 0.934 1.094 8.073
C2–H13 1.096 1.092 -0.050
C3–H14 1.077 1.092 0.415
C3–H15 1.059 1.093 1.126
C4–H16 1.065 1.092 0.877
C4–H17 1.123 1.096 -0.685
C5–H18 1.163 1.088 -1.963
C7–H19 1.072 1.091 0.801
C7–H20 1.114 1.095 -0.464
C8–H21 1.030 1.088 2.320
C8–H22 1.107 1.091 -0.365
C8–H23 1.109 1.087 -0.635

CC(C)(C)[C@H]1C=C(CF)C1

Energy above the relaxed shape: 0.409 eV

atom	Fx (eV/Å)	Fy (eV/Å)	Fz (eV/Å)	x (Å)	y (Å)	z (Å)
C1	-2.471	0.197	-2.328	-2.062	-0.716	-0.987
C2	5.149	-0.506	4.916	-1.047	-0.802	-0.020
C3	-0.521	0.188	-0.941	-1.549	-1.337	1.371
C4	-0.934	0.275	-0.500	0.126	-1.772	-0.414
C5	-0.701	-0.240	-0.714	-0.405	0.595	0.318
C6	-0.117	-0.312	-0.024	0.888	0.744	1.099
C7	-0.024	-0.007	-0.050	1.530	1.374	0.105
C8	-0.016	0.030	0.026	2.892	1.931	-0.048
F9	0.007	-0.006	-0.002	2.820	3.286	-0.365
C10	-0.012	0.137	0.032	0.353	1.320	-0.847
H11	-0.104	0.010	-0.092	-1.668	-0.374	-1.944
H12	-0.107	-0.003	-0.102	-2.840	-0.017	-0.673
H13	-0.103	0.020	-0.112	-2.528	-1.691	-1.143
H14	0.147	0.131	-0.312	-0.787	-1.393	2.151
H15	-0.074	-0.035	0.110	-2.351	-0.689	1.727
H16	-0.060	-0.051	0.095	-1.959	-2.338	1.231
H17	-0.258	0.234	0.113	0.900	-1.900	0.343
H18	0.081	-0.072	-0.075	0.603	-1.423	-1.328
H19	0.091	-0.084	-0.052	-0.311	-2.750	-0.619
H20	0.007	0.116	0.033	-1.211	1.214	0.721
H21	-0.009	-0.004	-0.007	1.181	0.459	2.101
H22	0.002	-0.004	-0.001	3.462	1.833	0.875
H23	-0.004	-0.006	0.004	3.432	1.445	-0.862
H24	0.004	-0.014	-0.010	0.506	0.718	-1.741
H25	0.026	0.005	-0.007	-0.061	2.287	-1.134

Bond to hydrogen, length, relaxed length, force on H away from its neighbour:
C1–H11 1.090 1.090 0.046
C1–H12 1.092 1.092 0.045
C1–H13 1.092 1.092 0.042
C3–H14 1.092 1.092 -0.127
C3–H15 1.091 1.091 0.070
C3–H16 1.091 1.091 0.057
C4–H17 1.090 1.090 -0.132
C4–H18 1.088 1.088 0.075
C4–H19 1.091 1.091 0.049
C5–H20 1.093 1.093 0.073
C6–H21 1.082 1.082 -0.008
C8–H22 1.089 1.089 0.001
C8–H23 1.091 1.091 -0.002
C10–H24 1.089 1.089 0.017
C10–H25 1.090 1.090 -0.004

CC(C)(C)/C=C/C=N/c1ccncc1

Energy above the relaxed shape: 1.456 eV

atom	Fx (eV/Å)	Fy (eV/Å)	Fz (eV/Å)	x (Å)	y (Å)	z (Å)
C1	-2.236	-0.596	0.881	-3.322	1.698	-0.806
C2	1.404	-1.637	-0.855	-2.770	0.321	-0.977
C3	2.222	-2.917	-0.572	-3.793	-0.704	-0.474
C4	-1.003	1.439	0.393	-2.490	0.065	-2.492
C5	0.694	0.312	-3.822	-1.491	0.093	-0.146
C6	-1.090	0.598	0.095	-0.235	-0.148	-0.615
C7	-4.745	0.863	2.025	0.922	-0.173	0.284
N8	2.405	-1.600	-3.109	2.061	-0.332	-0.113
C9	1.835	2.704	2.935	3.072	-0.460	0.753
C10	-3.301	2.337	-1.342	3.309	0.557	1.722
C11	1.253	0.223	1.973	4.334	0.556	2.583
N12	0.193	1.604	1.027	5.228	-0.463	2.628
C13	1.355	-2.477	-0.509	5.049	-1.371	1.728
C14	-0.075	-2.110	-1.566	4.028	-1.406	0.798
H15	0.578	0.145	0.535	-3.634	1.883	0.216
H16	1.135	1.228	-0.535	-2.727	2.473	-1.166
H17	0.330	-0.075	-0.525	-4.314	1.760	-1.275
H18	-1.607	2.830	0.332	-3.273	-1.829	-0.630
H19	-0.279	0.141	-0.103	-3.967	-0.620	0.598
H20	-0.438	-0.174	0.139	-4.682	-0.632	-1.082
H21	0.313	-0.125	0.228	-1.843	0.833	-2.919
H22	-0.170	-0.093	0.258	-3.411	0.183	-3.070
H23	0.563	-0.970	0.034	-2.123	-0.901	-2.719
H24	-0.223	0.327	3.263	-1.649	0.268	0.837
H25	0.103	-0.085	0.480	-0.062	-0.246	-1.692
H26	0.142	-0.428	-0.885	0.689	0.006	1.380
H27	1.236	-1.409	0.143	2.583	1.451	1.706
H28	-0.031	-0.878	-0.935	4.447	1.367	3.351
H29	-0.879	0.956	-0.024	5.795	-2.217	1.724
H30	0.315	-0.133	0.042	3.941	-2.225	0.095

Bond to hydrogen, length, relaxed length, force on H away from its neighbour:
C1–H15 1.084 1.090 0.363
C1–H16 1.041 1.090 1.747
C1–H17 1.099 1.091 -0.078
C3–H18 1.249 1.090 -3.259
C3–H19 1.089 1.090 -0.046
C3–H20 1.079 1.091 0.271
C4–H21 1.091 1.091 0.008
C4–H22 1.094 1.090 -0.003
C4–H23 1.058 1.090 1.074
C5–H24 1.011 1.088 3.264
C6–H25 1.095 1.081 -0.448
C7–H26 1.135 1.095 -0.951
C10–H27 1.152 1.082 -1.875
C11–H28 1.123 1.082 -1.277
C13–H29 1.128 1.082 -1.298
C14–H30 1.083 1.079 0.048